Bond dissociation enthalpies, calculated (gas phase, 298.15 K, some bonds left out, from a machine-learned potential, ±0.5 kcal/mol)

**O=C(O)COC(=O)C(O)F**

bond	radicals formed	bond dissociation enthalpy (kcal/mol)
O-H	[O]C(=O)COC(=O)C(O)F + [H]	112.3
C-O	O=[C]COC(=O)C(O)F + [OH]	109.6
O-H	[O]C(F)C(=O)OCC(=O)O + [H]	108.8
C-O	[O]CC(=O)O + O=[C]C(O)F	102.4
C-F	O=C(O)COC(=O)[CH]O + [F]	102.0
C-O	O=C(O)COC(=O)[CH]F + [OH]	97.7
C-H	O=C(O)[CH]OC(=O)C(O)F + [H]	94.6
C-C	O=[C]OCC(=O)O + O[CH]F	91.6
C-H	O=C(O)COC(=O)[C](O)F + [H]	91.1
C-C	O=[C]O + [CH2]OC(=O)C(O)F	89.9

**O=CN1C(=O)CC(=O)NC1=O**

bond	radicals formed	bond dissociation enthalpy (kcal/mol)
N-H	O=CN1C(=O)CC(=O)[N]C1=O + [H]	120.3
C-N	[CH]=O + O=C1CC(=O)NC(=O)[N]1	98.1
C-H	O=[C]N1C(=O)CC(=O)NC1=O + [H]	95.1
C-H	O=CN1C(=O)[CH]C(=O)NC1=O + [H]	92.0

**OCc1nc(-c2ccccc2)co1**

bond	radicals formed	bond dissociation enthalpy (kcal/mol)
C-C	OCc1n[c]co1 + [c]1ccccc1	126.3
C-H	OCc1nc(-c2ccccc2)[c]o1 + [H]	121.3
C-H	OCc1nc(-c2cc[c]cc2)co1 + [H]	113.1
C-H	OCc1nc(-c2c[c]ccc2)co1 + [H]	112.8
C-H	OCc1nc(-c2[c]cccc2)co1 + [H]	112.3
C-C	[CH2]O + [c]1nc(-c2ccccc2)co1	108.5
O-H	[O]Cc1nc(-c2ccccc2)co1 + [H]	107.7
C-H	O[CH]c1nc(-c2ccccc2)co1 + [H]	81.5
C-O	[OH] + [CH2]c1nc(-c2ccccc2)co1	80.8

**CN(C)C(Cl)CO**

bond	radicals formed	bond dissociation enthalpy (kcal/mol)
O-H	CN(C)C(Cl)C[O] + [H]	107.5
C-H	CN(C)[C](Cl)CO + [H]	96.7
C-H	[CH2]N(C)C(Cl)CO + [H]	94.7
C-H	CN(C)C(Cl)[CH]O + [H]	94.6
C-C	CN(C)[CH]Cl + [CH2]O	85.3
C-N	C[N]C + OC[CH]Cl	84.7
C-Cl	CN(C)[CH]CO + [Cl]	82.5
C-N	[CH3] + C[N]C(Cl)CO	82.1

**COc1cccc2ccc([N+](=O)[O-])cc12**

bond	radicals formed	bond dissociation enthalpy (kcal/mol)
C-H	COc1cccc2ccc([N+](=O)[O-])[c]c12 + [H]	116.7
C-H	COc1cccc2c[c]c([N+](=O)[O-])cc12 + [H]	115.5
C-H	COc1cc[c]c2ccc([N+](=O)[O-])cc12 + [H]	114.4
C-H	COc1cccc2[c]cc([N+](=O)[O-])cc12 + [H]	113.8
C-H	COc1[c]ccc2ccc([N+](=O)[O-])cc12 + [H]	113.3
C-H	COc1c[c]cc2ccc([N+](=O)[O-])cc12 + [H]	112.7
C-O	C[O] + O=[N+]([O-])c1ccc2ccc[c]c2c1	103.6
C-H	[CH2]Oc1cccc2ccc([N+](=O)[O-])cc12 + [H]	98.4
C-N	COc1cccc2cc[c]cc12 + O=[N+][O-]	74.3
C-O	[CH3] + [O]c1cccc2ccc([N+](=O)[O-])cc12	61.4

**C[N+]([O-])=CBr**

bond	radicals formed	bond dissociation enthalpy (kcal/mol)
C-H	C[N+]([O-])=[C]Br + [H]	111.4
C-H	[CH2][N+]([O-])=CBr + [H]	96.1
C-Br	[CH]=[N+](C)[O-] + [Br]	81.5